## Enthalpies of isomers, calculated (isolated molecules, 298.15 K, machine-learned potential, ±1 kJ/mol)

### C6H14BN2O6P

| isomer | ΔH relative to the lowest isomer listed (kJ/mol) |
| --- | --- |
| C[C@H](ON[C@]1([N+](=O)[O-])CO1)[P@@](C)CB(O)O | 11.6 |
| C[C@H](ON[C@@]1([N+](=O)[O-])CO1)[P@](C)CB(O)O | 0.0 |
| C[C@H](ON[C@]1([N+](=O)[O-])CO1)[P@](C)CB(O)O | 4.2 |
| C[C@H](ON[C@@]1([N+](=O)[O-])CO1)[P@@](C)CB(O)O | 12.6 |

### C16H21NS2

| isomer | ΔH relative to the lowest isomer listed (kJ/mol) |
| --- | --- |
| c1ccc(CS[C@H]2CCC[C@H]3CS[C@H]4N[C@H]4[C@H]32)cc1 | 5.6 |
| c1ccc(CS[C@H]2CCC[C@H]3CS[C@H]4N[C@H]4[C@@H]32)cc1 | 0.0 |

### C8H12F2

| isomer | ΔH relative to the lowest isomer listed (kJ/mol) |
| --- | --- |
| CC[C@H]1C[C@H]1/C=C\C(F)F | 8.4 |
| CC[C@H]1C[C@H]1/C=C/C(F)F | 0.0 |
| CC[C@H]1C[C@@H]1/C=C/C(F)F | 1.9 |
| CC[C@H]1C[C@@H]1/C=C\C(F)F | 10.4 |

### C9H15NO2

| isomer | ΔH relative to the lowest isomer listed (kJ/mol) |
| --- | --- |
| O=C1N[C@H](CCO)[C@@H]1C1CCC1 | 3.9 |
| O=C1N[C@H](CCO)[C@H]1C1CCC1 | 0.0 |